Geometry, computed (isolated molecules, Å, at the energy minimum)

38
C16H20O2
H 4.1508 0.3393 2.7430
C 2.8777 -0.0565 1.0611
H -0.2574 -2.5597 -1.6929
C -0.5084 -1.6128 -2.1744
C 0.2729 3.6047 -0.5668
H -0.1297 0.4769 -1.8688
O 2.0817 -1.5015 -1.1555
H -2.5710 -2.2778 -2.5565
C -2.7180 -2.2239 0.1288
H -2.6899 -1.1242 1.9866
H -1.2445 0.6204 0.1736
C 3.4237 0.7436 2.0544
H -3.7890 -2.4173 0.1784
C -0.0448 -0.4515 -1.3020
H -0.4274 3.7682 -1.3792
H -0.0774 -2.1026 0.7607
C -2.3791 -1.0228 -0.7676
C -2.0900 -1.8815 1.4757
C 1.5421 1.7789 0.2626
H -0.2463 -0.7360 1.8566
C 1.9257 0.4302 0.1660
H 1.1313 4.2664 -0.6875
H 3.4304 2.7103 2.9160
H 1.8074 3.6269 1.3362
H -2.2390 -3.1228 -0.2702
C 1.3808 -0.5648 -0.8220
C 2.0913 2.5898 1.2556
H -1.9955 -2.7388 2.1411
C -2.0208 -1.4021 -2.2114
C -1.0805 -0.4059 -0.1535
H -2.2544 -0.5779 -2.8888
O 0.6571 2.2455 -0.6578
H -0.2182 3.8129 0.3849
C 3.0205 2.0680 2.1493
H -3.1986 -0.3044 -0.7381
H -0.0403 -1.6160 -3.1567
C -0.7451 -1.2895 1.0621
H 3.1721 -1.0913 0.9569
SMILES: COc1ccccc1C(=O)[C@H]1CC[C@H]2CCC[C@H]21

51
C19H28N2O2
H 3.8471 1.1125 -0.3988
H -1.5264 -5.4879 2.6018
C 1.8456 2.4995 -3.6171
N 3.1565 1.5870 -0.9627
H 0.9145 3.5827 -1.1829
H 2.1113 1.6685 0.7951
N -1.3789 -0.7940 0.7112
H -0.4705 -0.4033 -1.7524
H -0.1146 -5.2003 0.9003
H -0.6411 2.0623 -2.0361
H -1.0516 3.2727 0.0706
C 0.2870 -4.3497 1.4514
H 0.4650 0.8804 -3.6792
H -2.0042 0.8804 -0.3056
H 0.5245 -4.6517 2.4717
H 2.3041 2.1082 -4.5289
H 2.6726 3.2503 0.2872
C -1.0718 0.4886 0.1074
H -4.6929 -1.7219 2.5165
H -3.7467 -5.7674 3.5812
H -5.3706 -3.8855 3.5549
C -0.5455 1.4835 1.1361
O -3.3776 -0.1287 1.5089
H 1.1853 -3.9902 0.9609
C 2.2447 2.3037 -0.0808
H 0.8511 -0.1624 -0.6128
H 4.5861 3.0685 -1.5024
C -0.1511 2.7988 0.4705
H 3.5615 3.7813 -3.5303
C -2.5278 -1.0026 1.3854
C -4.0169 -2.5638 2.5446
H 1.8800 0.5617 -2.6992
H -1.3110 1.6527 1.8932
C 0.2987 1.6111 -1.6906
C -1.8533 -3.4488 1.9967
C -4.3883 -3.7695 3.1216
H 2.4850 4.0114 -2.1928
C -0.0634 0.2910 -1.0128
H 1.1028 3.2316 -3.9471
C 0.8586 2.6210 -0.6736
C 1.1411 1.3223 -2.9406
C 2.9285 3.2419 -2.8221
H 0.3117 1.0303 1.6415
C -3.4818 -4.8184 3.1364
H -0.7015 -1.5364 0.6817
O -0.6190 -3.2612 1.4399
C -2.2182 -4.6614 2.5781
C 3.8536 2.3896 -1.9640
H 4.4118 1.6987 -2.6011
C -2.7604 -2.3733 1.9728
H 0.2564 3.4859 1.2164
SMILES: COc1ccccc1C(=O)N[C@H]1CC[C@H]2CNCCCC[C@H]2C1